## Reaction energies, calculated (gas phase, 298.15 K, from a machine-learned potential, ±0.6 kcal/mol)

reaction	reaction enthalpy (kcal/mol)	ΔG (kcal/mol)
C=CC(OC#N)S(C)=O + water, O → CC(O)C(OC#N)S(C)=O	-13.5	-1.6
CCc1cnn[nH]1 + chlorine, ClCl → CCc1[nH]nnc1Cl + hydrogen chloride, Cl	-27.0	-26.4
CC1CC(S(C)(=O)=O)CO1 + chlorine, ClCl → CC1CC(Cl)(S(C)(=O)=O)CO1 + hydrogen chloride, Cl	-26.2	-25.7